## Conformers, computed (isolated molecules, atoms numbered as in the SMILES, hydrogens last, from a machine-learned potential, ±0.4 kJ/mol)

### COC(=O)[C@H]1C=C[C@H](C(=O)O)C=C1

| conformer | shape | energy above the lowest (kJ/mol) |
| --- | --- | --- |
| 1 | C1-O2-C3-O4 2°; O2-C3-C5-C6 64°; C7-C8-C9-O10 -1°; C8-C9-O11-H21 -180° | 0.00 |
| 2 | C1-O2-C3-O4 1°; O2-C3-C5-C6 64°; C7-C8-C9-O10 -123°; C8-C9-O11-H21 180° | 0.34 |
| 3 | C1-O2-C3-O4 2°; O2-C3-C5-C6 61°; C7-C8-C9-O10 86°; C8-C9-O11-H21 -4° | 12.19 |
| 4 | C1-O2-C3-O4 1°; O2-C3-C5-C6 55°; C7-C8-C9-O10 147°; C8-C9-O11-H21 4° | 13.02 |

### COC(=O)[C@H]1C=C[C@H](C(F)(F)F)C=C1

| conformer | shape | energy above the lowest (kJ/mol) |
| --- | --- | --- |
| 1 | C1-O2-C3-O4 1°; O2-C3-C5-C6 60°; C7-C8-C9-F10 177° | 0.00 |
| 2 | C1-O2-C3-O4 1°; O2-C3-C5-C6 -7°; C7-C8-C9-F10 -63° | 2.57 |

### COC(=O)[C@H]1C=C[C@@H]([C@@H]2CO2)C=C1

| conformer | shape | energy above the lowest (kJ/mol) |
| --- | --- | --- |
| 1 | C1-O2-C3-O4 -2°; O2-C3-C5-C6 161°; C7-C8-C9-C10 31° | 0.00 |
| 2 | C1-O2-C3-O4 -1°; O2-C3-C5-C6 170°; C7-C8-C9-C10 -92° | 0.50 |
| 3 | C1-O2-C3-O4 2°; O2-C3-C5-C6 67°; C7-C8-C9-C10 -91° | 1.27 |
| 4 | C1-O2-C3-O4 2°; O2-C3-C5-C6 64°; C7-C8-C9-C10 31° | 1.97 |
| 5 | C1-O2-C3-O4 0°; O2-C3-C5-C6 13°; C7-C8-C9-C10 -91° | 3.57 |

### COC(=O)[C@H]1C=C[C@@H](CC#N)C=C1

| conformer | shape | energy above the lowest (kJ/mol) |
| --- | --- | --- |
| 1 | C1-O2-C3-O4 2°; O2-C3-C5-C6 74°; C7-C8-C9-C10 -60° | 0.00 |
| 2 | C1-O2-C3-O4 6°; O2-C3-C5-C6 16°; C7-C8-C9-C10 61° | 0.67 |
| 3 | C1-O2-C3-O4 -1°; O2-C3-C5-C6 172°; C7-C8-C9-C10 -62° | 1.04 |
| 4 | C1-O2-C3-O4 1°; O2-C3-C5-C6 -24°; C7-C8-C9-C10 -175° | 3.01 |

### COC(=O)[C@H]1C=C[C@H](CC#N)C=C1

| conformer | shape | energy above the lowest (kJ/mol) |
| --- | --- | --- |
| 1 | C1-O2-C3-O4 -1°; O2-C3-C5-C6 -180°; C7-C8-C9-C10 174° | 0.00 |
| 2 | C1-O2-C3-O4 0°; O2-C3-C5-C6 177°; C7-C8-C9-C10 -62° | 0.08 |
| 3 | C1-O2-C3-O4 1°; O2-C3-C5-C6 61°; C7-C8-C9-C10 175° | 0.74 |

### COC(=O)[C@H]1C=C[C@H](CCO)C=C1

| conformer | shape | energy above the lowest (kJ/mol) |
| --- | --- | --- |
| 1 | C1-O2-C3-O4 -1°; O2-C3-C5-C6 174°; C7-C8-C9-C10 -62°; C8-C9-C10-O11 -72°; C9-C10-O11-H25 62° | 0.00 |
| 2 | C1-O2-C3-O4 -1°; O2-C3-C5-C6 176°; C7-C8-C9-C10 62°; C8-C9-C10-O11 58°; C9-C10-O11-H25 179° | 3.03 |
| 3 | C1-O2-C3-O4 -1°; O2-C3-C5-C6 175°; C7-C8-C9-C10 174°; C8-C9-C10-O11 -57°; C9-C10-O11-H25 -178° | 3.20 |
| 4 | C1-O2-C3-O4 -1°; O2-C3-C5-C6 172°; C7-C8-C9-C10 -62°; C8-C9-C10-O11 -179°; C9-C10-O11-H25 -179° | 4.09 |
| 5 | C1-O2-C3-O4 -1°; O2-C3-C5-C6 174°; C7-C8-C9-C10 64°; C8-C9-C10-O11 58°; C9-C10-O11-H25 65° | 4.59 |